**Tautomeric equilibria, computed (isolated molecules, 298.15 K, ±2 kJ/mol)**

tautomer A: tautomer B, ΔH (A to B) (kJ/mol), ΔG (A to B) (kJ/mol), B at equilibrium (%)
CC=c1ccc2c(c1)NC(=N)N=2: C=Cc1ccc2nc(N)[nH]c2c1, -72.0, -70.6, >99
CCc1ccc2c(c1)=NC(=N)N=2: C=Cc1ccc2nc(N)[nH]c2c1, -120.8, -121.5, >99
CC=c1ccc2c(c1)N=C(N)N=2: C=Cc1ccc2nc(N)[nH]c2c1, -56.5, -55.4, >99
C=Cc1ccc2[nH]c(N)nc2c1: C=Cc1ccc2nc(N)[nH]c2c1, -0.7, -1.0, 60
C=Cc1ccc2[nH]c(NC(C)=O)nc2c1: C=Cc1ccc2nc(NC(C)=O)[nH]c2c1, -0.5, -0.7, 57
C=C(O)NC1=Nc2cc(=CC)ccc2=N1: C=Cc1ccc2nc(NC(C)=O)[nH]c2c1, -152.1, -154.5, >99
C=Cc1ccc2[nH]c(NC(=C)O)nc2c1: C=Cc1ccc2nc(NC(C)=O)[nH]c2c1, -106.6, -106.8, >99
C=Cc1ccc2[nH]c(=NC(C)=O)[nH]c2c1: C=Cc1ccc2nc(NC(C)=O)[nH]c2c1, -14.6, -14.8, >99